Geometry and vibrations of Nc1ccc(CSCCF)cc1, C9H12FNS, computed (gas phase, Å, at the energy minimum)

Harmonic vibrations (cm^-1): 33, 52, 67, 107, 124, 173, 254, 275, 300, 312, 363, 402, 417, 466, 486, 535, 638, 650, 672, 707, 754, 784, 821, 831, 843, 857, 907, 956, 973, 978, 1034, 1039, 1091, 1102, 1143, 1176, 1198, 1230, 1236, 1266, 1281, 1305, 1332, 1343, 1358, 1424, 1447, 1468, 1480, 1511, 1559, 1634, 1657, 1674, 3049, 3056, 3066, 3105, 3119, 3133, 3167, 3170, 3184, 3189, 3565, 3667
Zero-point energy: 515.5 kJ/mol
Entropy at 298.15 K (vibrations below 60 cm^-1 counted as 60): 459.2 J/(mol K)
Rotational constants (GHz): 1.514, 0.454, 0.396

24
Nc1ccc(CSCCF)cc1 C9H12FNS
H -1.553 0.212 -2.195
C 0.249 -2.071 0.330
C -1.056 -0.430 -1.480
H 2.206 2.612 2.110
S -0.684 2.727 -0.277
H -0.243 -0.584 1.791
C 0.166 -2.461 -1.005
C 0.973 2.412 0.359
F 0.413 1.869 2.609
C -1.582 1.256 0.318
C -0.494 -1.622 -1.909
H -0.561 -1.908 -2.951
H 0.901 -4.332 -0.735
H 0.762 -2.706 1.041
C 1.162 2.736 1.820
H -2.584 1.393 -0.090
C -0.320 -0.874 0.752
H 0.831 3.749 2.045
H 0.374 -4.026 -2.278
N 0.786 -3.632 -1.449
H -1.646 1.291 1.402
H 1.637 3.051 -0.224
C -0.984 -0.038 -0.142
H 1.246 1.375 0.157